Computed positions (Å) and forces (eV/Å, ±0.009), distorted molecules. Atoms in the order of the SMILES, hydrogens last

**COc1ccc(N2C=CC=CC2)cc1**

Energy above the relaxed shape: 1.450 eV

{"atoms": ["C", "O", "C", "C", "C", "C", "N", "C", "C", "C", "C", "C", "C", "C", "H", "H", "H", "H", "H", "H", "H", "H", "H", "H", "H", "H", "H"],
 "positions": [[-0.633, -3.284, 3.531], [0.169, -3.251, 2.347], [0.108, -2.191, 1.614], [0.96, -2.232, 0.461], [0.963, -1.113, -0.391], [0.241, 0.004, -0.234], [0.102, 1.081, -1.143], [0.373, 0.804, -2.537], [0.482, 1.82, -3.344], [0.534, 3.156, -2.881], [0.153, 3.446, -1.632], [-0.387, 2.342, -0.715], [-0.701, -0.017, 0.853], [-0.724, -1.045, 1.886], [-1.644, -3.23, 3.23], [-0.453, -4.221, 4.022], [-0.418, -2.476, 4.2], [1.596, -3.047, 0.309], [1.647, -1.044, -1.212], [0.286, -0.261, -2.728], [0.569, 1.599, -4.432], [0.911, 4.08, -3.422], [0.254, 4.427, -1.139], [-1.514, 2.346, -0.875], [-0.198, 2.53, 0.314], [-1.391, 0.815, 1.112], [-1.388, -1.062, 2.646]],
 "forces": [[0.697, -0.267, -0.755], [0.062, -2.553, 2.617], [0.098, 2.895, -2.312], [-2.065, 2.694, 0.952], [2.12, -1.882, -0.597], [-4.453, 2.128, 2.106], [2.27, -2.46, -1.174], [-1.476, -0.899, 4.245], [0.583, 0.275, -4.292], [0.439, 3.066, 0.541], [0.082, -0.284, 1.768], [-1.941, 0.922, -2.287], [-0.04, -0.358, 2.448], [3.505, -0.357, -5.447], [-1.283, 0.035, -0.137], [0.196, -0.332, 0.053], [0.329, 0.556, 0.298], [0.72, -1.045, -0.211], [0.52, -0.597, -0.377], [0.312, 0.352, -0.493], [0.012, 0.31, 0.951], [-0.393, -1.772, 0.011], [-0.042, -0.436, -0.715], [0.706, 0.125, 0.555], [0.362, 0.044, 0.794], [0.647, -0.478, -0.787], [-1.966, 0.319, 2.244]]}

**CS/C=C/C=C/SC**

Energy above the relaxed shape: 2.890 eV

{"atoms": ["C", "S", "C", "C", "C", "C", "S", "C", "H", "H", "H", "H", "H", "H", "H", "H", "H", "H"],
 "positions": [[-3.67, 1.814, -1.949], [-2.141, 1.152, -2.304], [-1.542, 0.571, -0.925], [-0.248, 0.158, -0.571], [0.255, -0.099, 0.635], [1.552, -0.408, 1.003], [2.175, -0.734, 2.49], [3.645, -1.86, 1.974], [-4.187, 1.159, -1.207], [-4.288, 1.985, -2.768], [-3.431, 2.66, -1.201], [-2.179, 0.333, -0.103], [0.515, 0.54, -1.463], [-0.469, -0.33, 1.469], [2.468, -0.163, 0.102], [3.151, -2.784, 1.441], [4.153, -1.372, 1.131], [4.161, -2.07, 2.824]],
 "forces": [[-0.372, 0.704, 5.762], [1.549, -0.139, -4.827], [2.519, -2.446, 4.706], [-0.279, 4.5, -8.007], [1.225, -2.889, 5.636], [1.291, 2.09, -5.827], [1.897, -1.312, 1.958], [-4.241, -0.163, -3.962], [-0.028, -0.064, -0.935], [-0.629, 0.652, -1.312], [-0.938, -0.299, -1.831], [-1.215, 0.222, 0.418], [-1.377, -1.481, 2.312], [0.476, 0.446, -0.874], [-2.778, -0.864, 2.435], [0.984, 1.45, 1.509], [0.282, 0.204, 0.776], [1.633, -0.61, 2.063]]}

**F/C=C\C=C\C1CC1**

Energy above the relaxed shape: 0.441 eV

{"atoms": ["F", "C", "C", "C", "C", "C", "C", "C", "H", "H", "H", "H", "H", "H", "H", "H", "H"],
 "positions": [[-3.336, 0.407, 1.376], [-2.606, 1.488, 1.411], [-1.341, 1.526, 1.093], [-0.613, 0.458, 0.629], [0.719, 0.486, 0.233], [1.518, -0.614, -0.219], [0.915, -1.863, -0.828], [1.584, -0.879, -1.741], [-3.226, 2.354, 1.798], [-0.848, 2.539, 1.128], [-1.1, -0.485, 0.551], [1.239, 1.461, 0.34], [2.485, -0.759, 0.236], [1.43, -2.799, -0.645], [-0.146, -1.928, -0.877], [2.516, -1.104, -2.198], [0.935, -0.241, -2.38]],
 "forces": [[-0.684, -1.619, -0.186], [-2.214, 2.743, 1.438], [0.979, 3.544, 0.095], [3.835, -2.268, -1.693], [-2.165, 2.002, 1.619], [0.552, -1.394, -1.678], [0.77, 0.22, 0.11], [-1.241, 0.896, -0.023], [1.093, -1.008, -0.615], [-0.637, -1.202, 0.119], [-0.404, -0.608, 0.039], [-0.3, -0.618, -0.127], [-0.007, 0.101, 0.272], [-0.112, 0.113, 0.021], [-0.542, -0.064, -0.004], [0.624, -0.267, -0.061], [0.453, -0.572, 0.674]]}

**Nc1ccc(/C=[O+]/[O-])cc1**

Energy above the relaxed shape: 7.940 eV

{"atoms": ["N", "C", "C", "C", "C", "C", "O", "O", "C", "C", "H", "H", "H", "H", "H", "H", "H"],
 "positions": [[-0.401, 2.494, 1.652], [-0.257, 1.542, 0.812], [-0.601, 0.147, 1.424], [-0.291, -0.948, 0.664], [0.116, -0.894, -0.727], [0.466, -2.135, -1.331], [0.053, -3.218, -0.732], [0.623, -4.121, -1.634], [0.434, 0.135, -1.096], [0.372, 1.638, -0.536], [-0.503, 3.434, 0.971], [-1.125, 2.599, 2.502], [-0.895, 0.21, 2.465], [-0.491, -1.994, 1.32], [0.967, -2.003, -2.273], [1.027, 0.401, -2.155], [0.273, 2.528, -0.739]],
 "forces": [[-2.872, 8.842, 1.569], [0.939, -7.232, -2.93], [1.957, 2.284, -2.786], [-2.607, -2.556, 4.329], [-4.819, -17.33, 9.536], [-2.319, 1.139, 2.337], [2.477, 2.271, -3.723], [-0.23, -3.219, 0.312], [8.062, 25.181, -11.537], [-2.571, -13.696, 7.686], [0.496, -2.465, 3.1], [2.148, -1.043, -2.918], [-0.044, -0.629, -0.129], [0.705, 2.632, -2.464], [0.202, -1.222, -0.297], [-1.645, -1.725, 2.214], [0.12, 8.768, -4.298]]}